Heats of reaction, calculated (gas phase, 298.15 K, ±0.8 kcal/mol)

{"reaction": "C#CCC=Cc1cccc(C(O)O)c1 -> C#CCC=Cc1cccc(C=O)c1 + O (water)", "reaction_enthalpy_kcal_per_mol": 3.4}
{"reaction": "C=CC(Cl)OC(=O)C(O)Cc1ccccc1 + Cl (hydrogen chloride) -> C=CCOC(=O)C(O)Cc1ccccc1 + ClCl (chlorine)", "reaction_enthalpy_kcal_per_mol": 28.6}
{"reaction": "COC(=O)C(Cl)C(O)Cl + Cl (hydrogen chloride) -> COC(=O)C(Cl)CO + ClCl (chlorine)", "reaction_enthalpy_kcal_per_mol": 32.4}
{"reaction": "C=CC(F)C=NC + O (water) -> C=CC(F)C=O + CN (methylamine)", "reaction_enthalpy_kcal_per_mol": 6.3}
{"reaction": "C#C (acetylene) + CC1CCC(=O)C(C(F)(F)F)C1 -> C#CC1CCC(=O)C(C(F)(F)F)C1 + C (methane)", "reaction_enthalpy_kcal_per_mol": -5.4}
{"reaction": "O=Cc1cc2cc([N+](=O)[O-])ccc2o1 + O (water) -> O=Cc1cc2ccccc2o1 + O[N+](=O)[O-] (nitric acid)", "reaction_enthalpy_kcal_per_mol": 29.7}
{"reaction": "CCc1cc(CCC(=O)OC)ccc1[N+](=O)[O-] + O (water) -> CCc1cccc(CCC(=O)OC)c1 + O[N+](=O)[O-] (nitric acid)", "reaction_enthalpy_kcal_per_mol": 28.8}
{"reaction": "O=CCSCC1CCC1 + [H][H] (hydrogen) -> OCCSCC1CCC1", "reaction_enthalpy_kcal_per_mol": -17.9}